Geometry (computed, gas phase, Å, at the energy minimum)

15
C5H7BrOS
H -0.232 1.521 1.746
C 0.833 -0.309 0.425
H 1.639 0.410 0.605
Br -2.499 2.160 -1.271
H 0.871 -2.207 -2.483
H -1.936 3.113 1.008
C -1.630 2.292 0.384
H -0.379 -0.940 -1.960
H 2.141 -1.820 -0.440
S 0.644 -1.152 2.032
H -0.176 -2.104 1.570
C 1.229 -1.274 -0.643
O -0.332 0.371 0.010
C -0.702 1.424 0.775
C 0.531 -1.484 -1.757

Structure: C=C[C@H](S)O/C=C\Br

17
C8H7BrO
H 1.548 1.930 0.224
H -0.646 -1.670 -0.614
C -0.493 -0.761 -0.052
C 1.488 -0.118 -1.455
C -1.191 0.665 1.769
H -2.892 -1.066 1.964
C 1.290 -0.983 -2.450
H -0.000 2.413 2.089
O -2.367 -1.371 1.222
H 2.386 0.487 -1.462
H -1.870 0.874 2.586
C 0.557 0.112 -0.344
C -1.361 -0.480 0.993
H 0.421 -1.611 -2.558
Br 2.535 -1.200 -3.842
C 0.733 1.255 0.442
C -0.139 1.526 1.487

Structure: Oc1cccc(/C=C/Br)c1

17
C8H7BrO
C 0.339 1.527 -0.097
H -0.290 -1.807 -0.125
H 2.037 0.456 2.647
H 0.782 -2.654 1.669
C 0.090 -0.850 0.201
H -0.853 1.175 -2.385
C 1.416 0.433 1.763
C 0.894 -0.782 1.331
H 0.129 2.427 -0.659
O 1.212 -1.890 2.059
H 1.543 2.530 1.365
H -2.513 -0.295 -3.094
C -1.032 0.328 -1.731
C 1.134 1.583 1.041
C -1.999 -0.484 -2.166
Br -2.684 -2.009 -1.299
C -0.205 0.311 -0.521

Structure: Oc1cccc(/C=C\Br)c1

50
C15H30N2O2Si
H -2.140 3.684 -0.862
C 3.527 -1.400 1.311
C -1.277 2.238 0.559
C -0.627 -0.294 0.750
O 3.145 -0.018 -0.576
N 0.369 0.183 -2.072
H 1.824 -1.907 -1.625
C -0.005 -3.090 1.565
C -2.436 0.614 -0.826
H -0.360 0.102 -2.773
H 0.202 -4.115 1.250
H 4.010 -0.522 1.728
H 0.532 1.604 3.444
H 0.525 -0.675 2.546
C -0.283 2.534 1.675
C 0.024 1.272 -1.176
H 1.320 0.416 1.426
H -0.807 -2.422 -2.228
C -0.873 -2.885 -1.245
H 4.279 -2.167 1.121
C 1.876 -2.025 -0.544
H 0.339 3.177 -2.193
H -0.580 4.143 -0.224
H -1.181 2.379 -2.568
C -1.061 0.875 -0.167
H -0.601 3.442 2.193
H -1.126 1.136 3.081
H -3.096 0.237 -0.034
H 0.936 1.467 -0.604
H -1.920 -3.044 -0.981
H -3.336 -0.115 -2.497
H -1.534 -0.632 1.277
H 2.191 -3.043 -0.294
H -2.848 1.576 -1.130
H -1.000 -3.082 2.016
C -0.471 2.591 -1.766
C -0.155 1.364 2.630
C -1.164 3.293 -0.576
O 1.533 0.566 -2.828
H -2.364 -1.199 -1.790
H 2.811 -1.815 2.019
N -2.447 -0.222 -2.026
C 2.860 -1.054 0.004
H 0.709 -2.843 2.351
H -2.278 2.245 1.004
C 0.351 0.154 1.859
H -0.415 -3.875 -1.312
H 0.702 2.751 1.249
Si 0.069 -1.940 0.070
H 2.249 0.343 -2.211

Structure: CC(=O)C[Si](C)(C)[C@H]1CCC[C@H]2CC[C@H](NO)[C@]21CN